Bond dissociation enthalpy by substituent (computed, isolated molecules, 298.15 K, from a machine-learned potential, ±0.5 kcal/mol)

substituent: molecule | product | bond dissociation enthalpy (kcal/mol)
vinyl: C=CCNC(=O)c1ccccc1 | [CH2]C=C + [NH]C(=O)c1ccccc1 | 79.5
methylthio: CSCNC(=O)c1ccccc1 | [CH2]SC + [NH]C(=O)c1ccccc1 | 87.8
formyl: O=CCNC(=O)c1ccccc1 | [CH2]C=O + [NH]C(=O)c1ccccc1 | 88.3
mercapto: O=C(NCS)c1ccccc1 | [NH]C(=O)c1ccccc1 + [CH2]S | 89.2
amino: NCNC(=O)c1ccccc1 | [CH2]N + [NH]C(=O)c1ccccc1 | 91.0
cyclopropyl: O=C(NCC1CC1)c1ccccc1 | [NH]C(=O)c1ccccc1 + [CH2]C1CC1 | 91.9
carbamoyl: NC(=O)CNC(=O)c1ccccc1 | [CH2]C(N)=O + [NH]C(=O)c1ccccc1 | 92.8
chloro: O=C(NCCl)c1ccccc1 | [NH]C(=O)c1ccccc1 + [CH2]Cl | 93.0
methyl: CCNC(=O)c1ccccc1 | [CH2]C + [NH]C(=O)c1ccccc1 | 94.2
bromo: O=C(NCBr)c1ccccc1 | [NH]C(=O)c1ccccc1 + [CH2]Br | 94.2
methoxy: COCNC(=O)c1ccccc1 | [CH2]OC + [NH]C(=O)c1ccccc1 | 94.6
isopropyl: CC(C)CNC(=O)c1ccccc1 | [CH2]C(C)C + [NH]C(=O)c1ccccc1 | 95.3
trifluoromethyl: O=C(NCC(F)(F)F)c1ccccc1 | [NH]C(=O)c1ccccc1 + [CH2]C(F)(F)F | 95.4
nitro: O=C(NC[N+](=O)[O-])c1ccccc1 | [NH]C(=O)c1ccccc1 + [CH2][N+](=O)[O-] | 95.4
tert-butyl: CC(C)(C)CNC(=O)c1ccccc1 | [CH2]C(C)(C)C + [NH]C(=O)c1ccccc1 | 96.0
hydroxymethyl: O=C(NCCO)c1ccccc1 | [NH]C(=O)c1ccccc1 + [CH2]CO | 96.7
benzyl: O=C(NCCc1ccccc1)c1ccccc1 | [NH]C(=O)c1ccccc1 + [CH2]Cc1ccccc1 | 96.8
hydroxy: O=C(NCO)c1ccccc1 | [NH]C(=O)c1ccccc1 + [CH2]O | 96.8
acetoxy: CC(=O)OCNC(=O)c1ccccc1 | [CH2]OC(C)=O + [NH]C(=O)c1ccccc1 | 97.9
fluoro: O=C(NCF)c1ccccc1 | [NH]C(=O)c1ccccc1 + [CH2]F | 99.1